# Calculated conformers (gas phase, atoms numbered as in the SMILES, hydrogens last, machine-learned potential, ±0.1 kcal/mol)

## C#CC/C=C/OCC(=C)COC

{"conformer": "1", "shape": "C2-C3-C4-C5 120°; C4-C5-O6-C7 0°; C5-O6-C7-C8 -180°; O6-C7-C8-C9 -2°; C7-C8-C10-O11 54°", "delta_e_kcal_per_mol": 0.00}
{"conformer": "2", "shape": "C2-C3-C4-C5 1°; C4-C5-O6-C7 0°; C5-O6-C7-C8 -178°; O6-C7-C8-C9 -120°; C7-C8-C10-O11 57°", "delta_e_kcal_per_mol": 0.07}
{"conformer": "3", "shape": "C2-C3-C4-C5 -122°; C4-C5-O6-C7 0°; C5-O6-C7-C8 178°; O6-C7-C8-C9 120°; C7-C8-C10-O11 -57°", "delta_e_kcal_per_mol": 0.17}
{"conformer": "4", "shape": "C2-C3-C4-C5 119°; C4-C5-O6-C7 1°; C5-O6-C7-C8 177°; O6-C7-C8-C9 124°; C7-C8-C10-O11 -174°", "delta_e_kcal_per_mol": 0.34}
{"conformer": "5", "shape": "C2-C3-C4-C5 120°; C4-C5-O6-C7 -8°; C5-O6-C7-C8 100°; O6-C7-C8-C9 110°; C7-C8-C10-O11 -63°", "delta_e_kcal_per_mol": 0.43}

## C#CC/C=C\OCC(=C)COC

{"conformer": "1", "shape": "C2-C3-C4-C5 -125°; C4-C5-O6-C7 151°; C5-O6-C7-C8 -65°; O6-C7-C8-C9 123°; C7-C8-C10-O11 168°", "delta_e_kcal_per_mol": 0.00}
{"conformer": "2", "shape": "C2-C3-C4-C5 131°; C4-C5-O6-C7 -179°; C5-O6-C7-C8 -69°; O6-C7-C8-C9 124°; C7-C8-C10-O11 -56°", "delta_e_kcal_per_mol": 0.46}
{"conformer": "3", "shape": "C2-C3-C4-C5 -126°; C4-C5-O6-C7 -177°; C5-O6-C7-C8 69°; O6-C7-C8-C9 -123°; C7-C8-C10-O11 57°", "delta_e_kcal_per_mol": 0.64}
{"conformer": "4", "shape": "C2-C3-C4-C5 129°; C4-C5-O6-C7 -166°; C5-O6-C7-C8 179°; O6-C7-C8-C9 1°; C7-C8-C10-O11 54°", "delta_e_kcal_per_mol": 0.92}

## C#CC/C=C/OCC(=C)NC(C)=O

{"conformer": "1", "shape": "C2-C3-C4-C5 -1°; C4-C5-O6-C7 2°; C5-O6-C7-C8 -74°; O6-C7-C8-C9 146°; C7-C8-N10-C11 -179°", "delta_e_kcal_per_mol": 0.00}
{"conformer": "2", "shape": "C2-C3-C4-C5 2°; C4-C5-O6-C7 2°; C5-O6-C7-C8 178°; O6-C7-C8-C9 137°; C7-C8-N10-C11 -174°", "delta_e_kcal_per_mol": 0.39}
{"conformer": "3", "shape": "C2-C3-C4-C5 122°; C4-C5-O6-C7 2°; C5-O6-C7-C8 178°; O6-C7-C8-C9 136°; C7-C8-N10-C11 -172°", "delta_e_kcal_per_mol": 0.68}
{"conformer": "4", "shape": "C2-C3-C4-C5 -121°; C4-C5-O6-C7 0°; C5-O6-C7-C8 178°; O6-C7-C8-C9 135°; C7-C8-N10-C11 -174°", "delta_e_kcal_per_mol": 0.75}
{"conformer": "5", "shape": "C2-C3-C4-C5 0°; C4-C5-O6-C7 0°; C5-O6-C7-C8 -180°; O6-C7-C8-C9 0°; C7-C8-N10-C11 -2°", "delta_e_kcal_per_mol": 1.87}

## C#CC/C=C/OCC(=C)c1ccc(F)cc1

{"conformer": "1", "shape": "C2-C3-C4-C5 1°; C4-C5-O6-C7 0°; C5-O6-C7-C8 179°; O6-C7-C8-C9 103°; C7-C8-C10-C11 30°", "delta_e_kcal_per_mol": 0.00}
{"conformer": "2", "shape": "C2-C3-C4-C5 -119°; C4-C5-O6-C7 0°; C5-O6-C7-C8 -178°; O6-C7-C8-C9 -126°; C7-C8-C10-C11 26°", "delta_e_kcal_per_mol": 0.14}
{"conformer": "3", "shape": "C2-C3-C4-C5 1°; C4-C5-O6-C7 3°; C5-O6-C7-C8 70°; O6-C7-C8-C9 -142°; C7-C8-C10-C11 31°", "delta_e_kcal_per_mol": 0.20}
{"conformer": "4", "shape": "C2-C3-C4-C5 -1°; C4-C5-O6-C7 -1°; C5-O6-C7-C8 180°; O6-C7-C8-C9 -2°; C7-C8-C10-C11 138°", "delta_e_kcal_per_mol": 0.21}
{"conformer": "5", "shape": "C2-C3-C4-C5 123°; C4-C5-O6-C7 1°; C5-O6-C7-C8 178°; O6-C7-C8-C9 103°; C7-C8-C10-C11 -151°", "delta_e_kcal_per_mol": 0.23}

## C#CC/C=C\OCC(=C)c1ccc(F)cc1

{"conformer": "1", "shape": "C2-C3-C4-C5 122°; C4-C5-O6-C7 140°; C5-O6-C7-C8 -65°; O6-C7-C8-C9 132°; C7-C8-C10-C11 -32°", "delta_e_kcal_per_mol": 0.00}
{"conformer": "2", "shape": "C2-C3-C4-C5 117°; C4-C5-O6-C7 -140°; C5-O6-C7-C8 163°; O6-C7-C8-C9 130°; C7-C8-C10-C11 -22°", "delta_e_kcal_per_mol": 0.28}
{"conformer": "3", "shape": "C2-C3-C4-C5 113°; C4-C5-O6-C7 -148°; C5-O6-C7-C8 161°; O6-C7-C8-C9 104°; C7-C8-C10-C11 21°", "delta_e_kcal_per_mol": 0.62}
{"conformer": "4", "shape": "C2-C3-C4-C5 -126°; C4-C5-O6-C7 168°; C5-O6-C7-C8 -80°; O6-C7-C8-C9 -1°; C7-C8-C10-C11 137°", "delta_e_kcal_per_mol": 0.67}
{"conformer": "5", "shape": "C2-C3-C4-C5 127°; C4-C5-O6-C7 -167°; C5-O6-C7-C8 169°; O6-C7-C8-C9 102°; C7-C8-C10-C11 27°", "delta_e_kcal_per_mol": 0.94}

## C#CC/C=C/OCC(=C)c1ccc([N+](=O)[O-])cc1

{"conformer": "1", "shape": "C2-C3-C4-C5 -1°; C4-C5-O6-C7 1°; C5-O6-C7-C8 177°; O6-C7-C8-C9 128°; C7-C8-C10-C11 154°", "delta_e_kcal_per_mol": 0.00}
{"conformer": "2", "shape": "C2-C3-C4-C5 2°; C4-C5-O6-C7 1°; C5-O6-C7-C8 178°; O6-C7-C8-C9 102°; C7-C8-C10-C11 29°", "delta_e_kcal_per_mol": 0.04}
{"conformer": "3", "shape": "C2-C3-C4-C5 -120°; C4-C5-O6-C7 0°; C5-O6-C7-C8 179°; O6-C7-C8-C9 102°; C7-C8-C10-C11 -151°", "delta_e_kcal_per_mol": 0.31}
{"conformer": "4", "shape": "C2-C3-C4-C5 122°; C4-C5-O6-C7 2°; C5-O6-C7-C8 177°; O6-C7-C8-C9 102°; C7-C8-C10-C11 -150°", "delta_e_kcal_per_mol": 0.32}
{"conformer": "5", "shape": "C2-C3-C4-C5 2°; C4-C5-O6-C7 1°; C5-O6-C7-C8 180°; O6-C7-C8-C9 0°; C7-C8-C10-C11 41°", "delta_e_kcal_per_mol": 0.40}